# Computed electron affinities of radicals (gas phase, 298.15 K, machine-learned potential, ±0.5 kcal/mol)

| radical | anion | electron affinity (kcal/mol) |
| --- | --- | --- |
| CC(=S)c1ccc([NH])cc1 | CC(=S)c1ccc([NH-])cc1 | 61.2 |
| CC(C)(C)C(=S)C[CH]C(=O)O | CC(C)(C)C(=S)C[CH-]C(=O)O | 52.0 |
| CC(C)(C)C(=S)CCC([O])=O | CC(C)(C)C(=S)CCC(=O)[O-] | 83.5 |
| CC(C)(C)CC([NH])=S | CC(C)(C)CC([NH-])=S | 64.4 |
| CC(C)C(=S)[CH]C(=O)O | CC(C)C(=S)[CH-]C(=O)O | 76.4 |
| CC(C)C(=S)CC([O])=O | CC(C)C(=S)CC(=O)[O-] | 90.6 |